Computed tautomeric equilibria (isolated molecules, 298.15 K, ±0.5 kcal/mol)

| tautomer A | tautomer B | ΔH (A to B) (kcal/mol) | ΔG (A to B) (kcal/mol) |
| --- | --- | --- | --- |
| C#CCC(O)(C#N)C=CO | C#CCC(O)(C#N)CC=O | -9.9 | -9.8 |
| OC(O)=C1CCNCC1 | O=C(O)C1CCNCC1 | -25.2 | -24.6 |
| COC(=O)c1cccc(NC(O)=CC(=N)O)c1 | COC(=O)c1cccc(NC(=O)CC(N)=O)c1 | -23.5 | -24.6 |
| COC(=O)c1cccc(NC(=O)C=C(N)O)c1 | COC(=O)c1cccc(NC(=O)CC(N)=O)c1 | -13.1 | -13.3 |
| COC(=O)c1cccc(NC(=O)CC(=N)O)c1 | COC(=O)c1cccc(NC(=O)CC(N)=O)c1 | -13.6 | -14.2 |
| COC(=O)c1cccc(N=C(O)CC(=N)O)c1 | COC(=O)c1cccc(NC(=O)CC(N)=O)c1 | -25.7 | -26.2 |
| C=Cc1ccc2c(c1)OC(=N)C2 | C=Cc1ccc2cc(N)oc2c1 | -0.6 | -0.7 |
| NC=C(O)c1cccc(Cl)c1 | NCC(=O)c1cccc(Cl)c1 | -6.2 | -6.7 |
| N=CC(O)c1cccc(Cl)c1 | NCC(=O)c1cccc(Cl)c1 | -8.3 | -9.2 |
| NCC=CC(=CO)c1ccco1 | NCC=CC(C=O)c1ccco1 | 1.3 | 0.5 |
| C=C(O)NC(CO)CCCc1ccccc1 | CC(=O)NC(CO)CCCc1ccccc1 | -25.5 | -26.3 |
| CC(O)=NC(CO)CCCc1ccccc1 | CC(=O)NC(CO)CCCc1ccccc1 | -11.3 | -11.9 |
| N=C(O)N1CCOC(CO)C1 | NC(=O)N1CCOC(CO)C1 | -15.1 | -14.0 |